# Conformers, calculated (gas phase, atoms numbered as in the SMILES, hydrogens last, machine-learned potential, ±0.1 kcal/mol)

## CN(C)[C@H]1C[C@H]1CCl

conformer: shape, ΔE (kcal/mol)
- 1: C1-N2-C4-C5 78°; C5-C6-C7-Cl8 165°, 0.00
- 2: C1-N2-C4-C5 -156°; C5-C6-C7-Cl8 -78°, 0.61
- 3: C1-N2-C4-C5 -2°; C5-C6-C7-Cl8 -77°, 6.71
- 4: C1-N2-C4-C5 -142°; C5-C6-C7-Cl8 164°, 7.17

## CN(C)[C@H]1C[C@H]1CN

- 1: C1-N2-C4-C5 81°; C5-C6-C7-N8 163°; C6-C7-N8-H21 65°, 0.00
- 2: C1-N2-C4-C5 -155°; C5-C6-C7-N8 -82°; C6-C7-N8-H21 177°, 0.24
- 3: C1-N2-C4-C5 80°; C5-C6-C7-N8 23°; C6-C7-N8-H21 -71°; hydrogen bond N8-H···N2 2.27 Å, 0.38
- 4: C1-N2-C4-C5 -163°; C5-C6-C7-N8 168°; C6-C7-N8-H21 -69°, 0.71
- 5: C1-N2-C4-C5 74°; C5-C6-C7-N8 166°; C6-C7-N8-H21 -60°, 0.73

## CN(C)[C@H]1C[C@@H]1CN

- 1: C1-N2-C4-C5 84°; C5-C6-C7-N8 -154°; C6-C7-N8-H21 -180°, 0.00
- 2: C1-N2-C4-C5 83°; C5-C6-C7-N8 79°; C6-C7-N8-H21 60°, 0.37
- 3: C1-N2-C4-C5 84°; C5-C6-C7-N8 85°; C6-C7-N8-H21 -60°, 0.47
- 4: C1-N2-C4-C5 83°; C5-C6-C7-N8 -151°; C6-C7-N8-H21 -180°, 0.78
- 5: C1-N2-C4-C5 83°; C5-C6-C7-N8 76°; C6-C7-N8-H21 174°, 1.27

## CN(C)[C@H]1C[C@H]1CO

- 1: C1-N2-C4-C5 79°; C5-C6-C7-O8 28°; C6-C7-O8-H21 45°; hydrogen bond O8-H···N2 1.94 Å, 0.00
- 2: C1-N2-C4-C5 80°; C5-C6-C7-O8 161°; C6-C7-O8-H21 177°, 2.58
- 3: C1-N2-C4-C5 -171°; C5-C6-C7-O8 141°; C6-C7-O8-H21 -75°, 3.03
- 4: C1-N2-C4-C5 -156°; C5-C6-C7-O8 -79°; C6-C7-O8-H21 -180°, 3.80

## CN(C)[C@H]1C[C@@H]1CO

- 1: C1-N2-C4-C5 -152°; C5-C6-C7-O8 83°; C6-C7-O8-H21 -50°, 0.00
- 2: C1-N2-C4-C5 -154°; C5-C6-C7-O8 -149°; C6-C7-O8-H21 -62°, 0.50
- 3: C1-N2-C4-C5 -153°; C5-C6-C7-O8 74°; C6-C7-O8-H21 55°, 0.87
- 4: C1-N2-C4-C5 -153°; C5-C6-C7-O8 81°; C6-C7-O8-H21 177°, 1.09
- 5: C1-N2-C4-C5 74°; C5-C6-C7-O8 -153°; C6-C7-O8-H21 50°, 3.67

## CN(C)[C@H]1C[C@H]1Cl

- 1: C1-N2-C4-C5 -154°, 0.00
- 2: C1-N2-C4-C5 -10°, 4.16
- 3: C1-N2-C4-C5 118°, 5.74